Geometry (computed, isolated molecules, Å, at the energy minimum)

21
C8H8N2O2Si
O -3.8862 -1.1650 2.0766
O -2.2705 -1.8746 3.3339
C 2.1836 1.9325 -1.3473
C 2.8849 1.6988 -0.0956
C -0.3794 -1.1438 1.5421
H -1.6264 0.3662 -1.7969
C -1.2704 -0.0523 -0.8647
H -0.0642 -1.5678 2.4822
H 2.8913 2.2763 -2.1019
H 1.4374 2.7142 -1.2036
C -1.7295 -0.9656 1.2847
H -3.2597 -0.3071 -0.0531
C 0.1039 -0.2115 -0.6482
H 1.5891 -0.8882 0.7657
C -2.1987 -0.4254 0.0992
N 3.4166 1.4400 0.8994
H 2.3797 -0.6774 -2.1314
C 0.5331 -0.7622 0.5675
N -2.7042 -1.3664 2.3116
H 0.6339 0.6375 -3.1915
Si 1.3357 0.3417 -1.9286
SMILES: N#CC[SiH2]c1ccc([N+](=O)[O-])cc1

13
C3H7NOSi
C -1.0975 0.2370 1.8068
H -0.1125 -1.6882 -0.0523
H 1.5213 0.6757 -1.0777
O -0.9196 -0.3981 -1.4623
H -1.5548 -1.0752 -1.7005
Si 0.0172 1.2788 0.7501
N -1.7637 -0.4656 2.4450
C 0.2086 -1.0148 -0.8506
H 0.7753 -1.5923 -1.5841
H 1.8518 -0.3042 0.3446
H -0.8321 2.1863 -0.0268
H 0.8547 2.0538 1.6805
C 1.0514 0.1067 -0.2726
SMILES: N#C[SiH2]CCO

9
C2H4ClNSi
H 0.4078 1.7234 0.4117
Cl -1.7812 1.4392 1.2537
Si -0.3768 -0.4820 -0.4571
H -1.0371 0.0359 -1.6595
H -1.0993 -1.6178 0.1242
N 2.3753 -1.4195 -1.2391
H 0.3476 0.5241 1.7114
C -0.1419 0.8728 0.8060
C 1.3058 -1.0761 -0.9513
SMILES: N#C[SiH2]CCl

21
C8H8N2O2Si
H 0.8630 -0.0862 -2.7395
C 0.0586 -1.3484 -0.5307
C 2.1053 2.5454 -0.1012
C -1.4175 -1.1137 1.3246
Si 2.3948 1.2285 -1.3680
O -1.9889 -2.9113 2.6468
C 0.7136 0.6352 -1.9339
N -2.1438 -1.7151 2.4485
H -0.5448 -2.9779 0.7513
H -0.9526 1.8651 -0.1689
H -2.1819 0.8398 1.7305
C -0.6202 -1.9247 0.5327
C -0.8643 0.8042 0.0213
C -1.5522 0.2448 1.0885
H 0.6823 -1.9690 -1.1603
O -2.8591 -0.9837 3.1166
H 3.1526 0.1511 -0.7166
H 0.1739 1.4849 -2.3548
H 3.1688 1.8393 -2.4584
C -0.0569 0.0169 -0.8027
N 1.8693 3.3747 0.6742
SMILES: N#C[SiH2]Cc1ccc([N+](=O)[O-])cc1

26
C10H13NOSi
C 0.1052 1.0590 0.8407
C 0.2904 -0.5844 3.0782
H -1.2882 -1.7169 2.1865
H 1.1977 0.8659 -3.6071
C -1.7254 -0.3684 -0.1330
H -2.0784 0.5420 -0.6165
Si -0.9505 -1.4536 -1.4614
H -0.6835 2.1280 -3.1550
C 1.1318 0.5221 2.9527
H -0.5651 -2.7388 -0.8365
H -2.5896 -0.8952 0.2759
H 0.3636 -1.2158 3.9516
H 1.6879 2.2010 1.7374
H -0.2914 0.0306 -4.0767
C 0.5752 -0.6896 -2.2429
C -0.7472 -0.0444 0.9546
H 1.1181 -1.4823 -2.7638
H -1.9505 -1.7217 -2.5204
H 1.2393 -0.3202 -1.4578
C 1.0361 1.3443 1.8280
C -0.6356 -0.8601 2.0834
H 0.0327 1.6908 -0.0344
C 0.2738 0.4236 -3.2271
O -0.4964 1.4137 -2.5437
N 2.8615 1.0541 4.8084
C 2.0885 0.8164 3.9789
SMILES: N#Cc1ccc(C[SiH2]CCO)cc1

22
C9H10ClNSi
C -2.1217 0.5372 1.1086
H 0.8895 -1.8026 0.4906
C -2.0200 0.0601 3.5106
H 3.3346 1.5142 -1.1153
H 1.8177 0.5400 -3.5317
H 0.0245 -1.4885 2.7834
H -2.9639 1.1893 1.2878
H -0.7933 -0.6265 -2.5466
Si 1.2159 0.7351 -2.1993
C -1.6320 0.3539 -0.1752
N -2.4197 0.2142 4.5868
Cl 3.4115 -0.8302 -0.8981
C -1.5217 -0.1276 2.1795
H -2.0999 0.8721 -1.0021
C 0.0446 -1.1493 0.6629
C 2.5790 0.7607 -0.9079
H 2.1902 0.9231 0.0950
H 0.5119 2.0347 -2.1492
C -0.4352 -0.9734 1.9524
H 0.5278 -1.5986 -1.9084
C -0.5466 -0.4918 -0.4193
C 0.0068 -0.6462 -1.8046
SMILES: N#Cc1ccc(C[SiH2]CCl)cc1